Interaction energies (computed, isolated molecules, molecules kept rigid in the shapes that they have in contact, zero with the same shapes far apart, ±0.1 kcal/mol)

**C#CCN=C and aniline, Nc1ccccc1, N···H**

distance (Å): energy (kcal/mol)
- 1.77: -3.0
- 1.97: -5.9
- 2.17: -6.5
- 2.37: -6.2
- 2.57: -5.4
- 2.87: -4.2
- 3.17: -3.2
- 3.67: -2.0
- 4.17: -1.3
- 5.17: -0.6
- 6.17: -0.3
- 8.17: -0.1

**F/C=C/C[SiH3] and fluoroform, FC(F)F, F···C**

- 2.68: -1.1
- 2.88: -2.5
- 3.08: -2.9
- 3.28: -2.7
- 3.48: -2.4
- 3.78: -1.8
- 4.08: -1.4
- 4.58: -0.9
- 5.08: -0.6
- 6.08: -0.3
- 7.08: -0.2
- 9.08: -0.1

**CC#CC(C)=O and acetic acid, CC(=O)O, O···H**

- 1.44: -4.2
- 1.64: -9.1
- 1.84: -10.2
- 2.04: -9.6
- 2.24: -8.5
- 2.54: -6.8
- 2.84: -5.3
- 3.34: -3.6
- 3.84: -2.4
- 4.84: -1.2
- 5.84: -0.6
- 7.84: -0.2

**OB(O)OCBr and acetaldehyde, CC=O, H···O**

- 1.42: -1.8
- 1.62: -7.5
- 1.82: -8.6
- 2.02: -8.0
- 2.22: -6.9
- 2.52: -5.1
- 2.82: -3.7
- 3.32: -2.2
- 3.82: -1.3
- 4.82: -0.6
- 5.82: -0.3
- 7.82: -0.1

**ammonium, [NH4+] and chloromethane, CCl, H···Cl**

- 1.72: -7.2
- 1.92: -12.4
- 2.12: -13.6
- 2.32: -12.9
- 2.52: -11.6
- 2.82: -9.4
- 3.12: -7.6
- 3.62: -5.4
- 4.12: -3.9
- 5.12: -2.4
- 6.12: -1.5
- 8.12: -0.8

**OC[P@@H]CCF and ethanol, CCO, H···O**

- 1.47: -1.8
- 1.67: -6.1
- 1.87: -7.0
- 2.07: -6.5
- 2.27: -5.6
- 2.57: -4.2
- 2.87: -3.1
- 3.37: -2.0
- 3.87: -1.3
- 4.87: -0.6
- 5.87: -0.3
- 7.87: -0.2